Bond strengths (computed, isolated molecules, 298.15 K, machine-learned potential, ±2 kJ/mol):

CN(C)CNS(=O)(=O)CC(F)(F)F:

{"bond": "C-S", "radicals_formed": "CN(C)CN[S](=O)=O + [CH2]C(F)(F)F", "bond_dissociation_enthalpy_kj_per_mol": 302.4}
{"bond": "N-S", "radicals_formed": "CN(C)C[NH] + O=[S](=O)CC(F)(F)F", "bond_dissociation_enthalpy_kj_per_mol": 330.4}
{"bond": "C-N", "radicals_formed": "C[N]C + [CH2]NS(=O)(=O)CC(F)(F)F", "bond_dissociation_enthalpy_kj_per_mol": 332.6}
{"bond": "C-N", "radicals_formed": "[CH3] + C[N]CNS(=O)(=O)CC(F)(F)F", "bond_dissociation_enthalpy_kj_per_mol": 332.6}
{"bond": "C-N", "radicals_formed": "[CH2]N(C)C + [NH]S(=O)(=O)CC(F)(F)F", "bond_dissociation_enthalpy_kj_per_mol": 364.1}
{"bond": "C-H", "radicals_formed": "CN(C)[CH]NS(=O)(=O)CC(F)(F)F + [H]", "bond_dissociation_enthalpy_kj_per_mol": 388.6}
{"bond": "C-H", "radicals_formed": "[CH2]N(C)CNS(=O)(=O)CC(F)(F)F + [H]", "bond_dissociation_enthalpy_kj_per_mol": 404.2}
{"bond": "C-C", "radicals_formed": "[CH2]S(=O)(=O)NCN(C)C + F[C](F)F", "bond_dissociation_enthalpy_kj_per_mol": 412.3}
{"bond": "C-H", "radicals_formed": "CN(C)CNS(=O)(=O)[CH]C(F)(F)F + [H]", "bond_dissociation_enthalpy_kj_per_mol": 432.0}
{"bond": "N-H", "radicals_formed": "CN(C)C[N]S(=O)(=O)CC(F)(F)F + [H]", "bond_dissociation_enthalpy_kj_per_mol": 440.3}
{"bond": "C-F", "radicals_formed": "CN(C)CNS(=O)(=O)C[C](F)F + [F]", "bond_dissociation_enthalpy_kj_per_mol": 523.5}

CN(C)CNS(=O)(=O)CC1CC1:

{"bond": "C-S", "radicals_formed": "CN(C)CN[S](=O)=O + [CH2]C1CC1", "bond_dissociation_enthalpy_kj_per_mol": 297.7}
{"bond": "N-S", "radicals_formed": "CN(C)C[NH] + O=[S](=O)CC1CC1", "bond_dissociation_enthalpy_kj_per_mol": 309.3}
{"bond": "C-N", "radicals_formed": "C[N]C + [CH2]NS(=O)(=O)CC1CC1", "bond_dissociation_enthalpy_kj_per_mol": 323.2}
{"bond": "C-N", "radicals_formed": "[CH3] + C[N]CNS(=O)(=O)CC1CC1", "bond_dissociation_enthalpy_kj_per_mol": 332.0}
{"bond": "C-N", "radicals_formed": "[CH2]N(C)C + [NH]S(=O)(=O)CC1CC1", "bond_dissociation_enthalpy_kj_per_mol": 343.2}
{"bond": "C-H", "radicals_formed": "CN(C)[CH]NS(=O)(=O)CC1CC1 + [H]", "bond_dissociation_enthalpy_kj_per_mol": 380.9}
{"bond": "C-H", "radicals_formed": "[CH2]N(C)CNS(=O)(=O)CC1CC1 + [H]", "bond_dissociation_enthalpy_kj_per_mol": 394.2}
{"bond": "C-H", "radicals_formed": "CN(C)CNS(=O)(=O)[CH]C1CC1 + [H]", "bond_dissociation_enthalpy_kj_per_mol": 406.8}
{"bond": "C-C", "radicals_formed": "[CH2]S(=O)(=O)NCN(C)C + [CH]1CC1", "bond_dissociation_enthalpy_kj_per_mol": 421.3}
{"bond": "N-H", "radicals_formed": "CN(C)C[N]S(=O)(=O)CC1CC1 + [H]", "bond_dissociation_enthalpy_kj_per_mol": 421.6}
{"bond": "C-H", "radicals_formed": "CN(C)CNS(=O)(=O)C[C]1CC1 + [H]", "bond_dissociation_enthalpy_kj_per_mol": 447.9}
{"bond": "C-H", "radicals_formed": "CN(C)CNS(=O)(=O)CC1[CH]C1 + [H]", "bond_dissociation_enthalpy_kj_per_mol": 451.5}

CN(C)CNS(=O)(=O)CC=O:

{"bond": "C-S", "radicals_formed": "CN(C)CN[S](=O)=O + [CH2]C=O", "bond_dissociation_enthalpy_kj_per_mol": 268.5}
{"bond": "N-S", "radicals_formed": "CN(C)C[NH] + O=CC[S](=O)=O", "bond_dissociation_enthalpy_kj_per_mol": 320.5}
{"bond": "C-N", "radicals_formed": "C[N]C + [CH2]NS(=O)(=O)CC=O", "bond_dissociation_enthalpy_kj_per_mol": 323.9}
{"bond": "C-N", "radicals_formed": "[CH3] + C[N]CNS(=O)(=O)CC=O", "bond_dissociation_enthalpy_kj_per_mol": 331.4}
{"bond": "C-C", "radicals_formed": "[CH2]S(=O)(=O)NCN(C)C + [CH]=O", "bond_dissociation_enthalpy_kj_per_mol": 346.3}
{"bond": "C-N", "radicals_formed": "[CH2]N(C)C + [NH]S(=O)(=O)CC=O", "bond_dissociation_enthalpy_kj_per_mol": 352.2}
{"bond": "C-H", "radicals_formed": "CN(C)CNS(=O)(=O)C[C]=O + [H]", "bond_dissociation_enthalpy_kj_per_mol": 374.4}
{"bond": "C-H", "radicals_formed": "CN(C)[CH]NS(=O)(=O)CC=O + [H]", "bond_dissociation_enthalpy_kj_per_mol": 378.8}
{"bond": "C-H", "radicals_formed": "[CH2]N(C)CNS(=O)(=O)CC=O + [H]", "bond_dissociation_enthalpy_kj_per_mol": 387.5}
{"bond": "C-H", "radicals_formed": "CN(C)CNS(=O)(=O)[CH]C=O + [H]", "bond_dissociation_enthalpy_kj_per_mol": 390.6}
{"bond": "N-H", "radicals_formed": "CN(C)C[N]S(=O)(=O)CC=O + [H]", "bond_dissociation_enthalpy_kj_per_mol": 428.7}

CN(C)CNS(=O)(=O)CCN:

{"bond": "N-S", "radicals_formed": "CN(C)C[NH] + NCC[S](=O)=O", "bond_dissociation_enthalpy_kj_per_mol": 313.4}
{"bond": "C-S", "radicals_formed": "CN(C)CN[S](=O)=O + [CH2]CN", "bond_dissociation_enthalpy_kj_per_mol": 314.9}
{"bond": "C-N", "radicals_formed": "C[N]C + [CH2]NS(=O)(=O)CCN", "bond_dissociation_enthalpy_kj_per_mol": 318.0}
{"bond": "C-N", "radicals_formed": "[CH3] + C[N]CNS(=O)(=O)CCN", "bond_dissociation_enthalpy_kj_per_mol": 335.1}
{"bond": "C-N", "radicals_formed": "[CH2]N(C)C + [NH]S(=O)(=O)CCN", "bond_dissociation_enthalpy_kj_per_mol": 347.5}
{"bond": "C-N", "radicals_formed": "[CH2]CS(=O)(=O)NCN(C)C + [NH2]", "bond_dissociation_enthalpy_kj_per_mol": 355.8}
{"bond": "C-C", "radicals_formed": "[CH2]S(=O)(=O)NCN(C)C + [CH2]N", "bond_dissociation_enthalpy_kj_per_mol": 357.8}
{"bond": "C-H", "radicals_formed": "CN(C)CNS(=O)(=O)C[CH]N + [H]", "bond_dissociation_enthalpy_kj_per_mol": 376.9}
{"bond": "C-H", "radicals_formed": "CN(C)[CH]NS(=O)(=O)CCN + [H]", "bond_dissociation_enthalpy_kj_per_mol": 386.9}
{"bond": "C-H", "radicals_formed": "[CH2]N(C)CNS(=O)(=O)CCN + [H]", "bond_dissociation_enthalpy_kj_per_mol": 397.1}
{"bond": "N-H", "radicals_formed": "CN(C)CNS(=O)(=O)CC[NH] + [H]", "bond_dissociation_enthalpy_kj_per_mol": 417.2}
{"bond": "C-H", "radicals_formed": "CN(C)CNS(=O)(=O)[CH]CN + [H]", "bond_dissociation_enthalpy_kj_per_mol": 420.7}
{"bond": "N-H", "radicals_formed": "CN(C)C[N]S(=O)(=O)CCN + [H]", "bond_dissociation_enthalpy_kj_per_mol": 427.0}

CN(C)CNS(=O)(=O)CCl:

{"bond": "C-S", "radicals_formed": "CN(C)CN[S](=O)=O + [CH2]Cl", "bond_dissociation_enthalpy_kj_per_mol": 292.4}
{"bond": "N-S", "radicals_formed": "CN(C)C[NH] + O=[S](=O)CCl", "bond_dissociation_enthalpy_kj_per_mol": 330.5}
{"bond": "C-N", "radicals_formed": "C[N]C + [CH2]NS(=O)(=O)CCl", "bond_dissociation_enthalpy_kj_per_mol": 332.1}
{"bond": "C-N", "radicals_formed": "[CH3] + C[N]CNS(=O)(=O)CCl", "bond_dissociation_enthalpy_kj_per_mol": 333.5}
{"bond": "C-Cl", "radicals_formed": "[CH2]S(=O)(=O)NCN(C)C + [Cl]", "bond_dissociation_enthalpy_kj_per_mol": 350.8}
{"bond": "C-N", "radicals_formed": "[CH2]N(C)C + [NH]S(=O)(=O)CCl", "bond_dissociation_enthalpy_kj_per_mol": 363.9}
{"bond": "C-H", "radicals_formed": "CN(C)[CH]NS(=O)(=O)CCl + [H]", "bond_dissociation_enthalpy_kj_per_mol": 387.6}
{"bond": "C-H", "radicals_formed": "[CH2]N(C)CNS(=O)(=O)CCl + [H]", "bond_dissociation_enthalpy_kj_per_mol": 398.8}
{"bond": "C-H", "radicals_formed": "CN(C)CNS(=O)(=O)[CH]Cl + [H]", "bond_dissociation_enthalpy_kj_per_mol": 412.4}
{"bond": "N-H", "radicals_formed": "CN(C)C[N]S(=O)(=O)CCl + [H]", "bond_dissociation_enthalpy_kj_per_mol": 440.7}

CN(C)CNS(=O)(=O)CN:

{"bond": "C-S", "radicals_formed": "CN(C)CN[S](=O)=O + [CH2]N", "bond_dissociation_enthalpy_kj_per_mol": 294.4}
{"bond": "N-S", "radicals_formed": "CN(C)C[NH] + NC[S](=O)=O", "bond_dissociation_enthalpy_kj_per_mol": 312.4}
{"bond": "C-N", "radicals_formed": "C[N]C + [CH2]NS(=O)(=O)CN", "bond_dissociation_enthalpy_kj_per_mol": 332.4}
{"bond": "C-N", "radicals_formed": "[CH3] + C[N]CNS(=O)(=O)CN", "bond_dissociation_enthalpy_kj_per_mol": 333.2}
{"bond": "C-N", "radicals_formed": "[CH2]N(C)C + [NH]S(=O)(=O)CN", "bond_dissociation_enthalpy_kj_per_mol": 353.9}
{"bond": "C-N", "radicals_formed": "[CH2]S(=O)(=O)NCN(C)C + [NH2]", "bond_dissociation_enthalpy_kj_per_mol": 382.5}
{"bond": "C-H", "radicals_formed": "CN(C)CNS(=O)(=O)[CH]N + [H]", "bond_dissociation_enthalpy_kj_per_mol": 390.7}
{"bond": "C-H", "radicals_formed": "[CH2]N(C)CNS(=O)(=O)CN + [H]", "bond_dissociation_enthalpy_kj_per_mol": 390.9}
{"bond": "C-H", "radicals_formed": "CN(C)[CH]NS(=O)(=O)CN + [H]", "bond_dissociation_enthalpy_kj_per_mol": 395.2}
{"bond": "N-H", "radicals_formed": "CN(C)C[N]S(=O)(=O)CN + [H]", "bond_dissociation_enthalpy_kj_per_mol": 432.1}
{"bond": "N-H", "radicals_formed": "CN(C)CNS(=O)(=O)C[NH] + [H]", "bond_dissociation_enthalpy_kj_per_mol": 433.5}

CN(C)CNS(=O)(=O)CS(C)(=O)=O:

{"bond": "C-S", "radicals_formed": "[CH2]S(=O)(=O)NCN(C)C + C[S](=O)=O", "bond_dissociation_enthalpy_kj_per_mol": 313.9}
{"bond": "C-S", "radicals_formed": "CN(C)CNS(=O)(=O)C[S](=O)=O + [CH3]", "bond_dissociation_enthalpy_kj_per_mol": 315.4}
{"bond": "C-S", "radicals_formed": "CN(C)CN[S](=O)=O + [CH2]S(C)(=O)=O", "bond_dissociation_enthalpy_kj_per_mol": 325.8}
{"bond": "C-N", "radicals_formed": "[CH3] + C[N]CNS(=O)(=O)CS(C)(=O)=O", "bond_dissociation_enthalpy_kj_per_mol": 335.9}
{"bond": "C-N", "radicals_formed": "C[N]C + [CH2]NS(=O)(=O)CS(C)(=O)=O", "bond_dissociation_enthalpy_kj_per_mol": 337.1}
{"bond": "N-S", "radicals_formed": "CN(C)C[NH] + CS(=O)(=O)C[S](=O)=O", "bond_dissociation_enthalpy_kj_per_mol": 346.7}
{"bond": "C-N", "radicals_formed": "[CH2]N(C)C + CS(=O)(=O)CS([NH])(=O)=O", "bond_dissociation_enthalpy_kj_per_mol": 377.0}
{"bond": "C-H", "radicals_formed": "CN(C)[CH]NS(=O)(=O)CS(C)(=O)=O + [H]", "bond_dissociation_enthalpy_kj_per_mol": 390.1}
{"bond": "C-H", "radicals_formed": "[CH2]N(C)CNS(=O)(=O)CS(C)(=O)=O + [H]", "bond_dissociation_enthalpy_kj_per_mol": 391.4}
{"bond": "C-H", "radicals_formed": "CN(C)CNS(=O)(=O)[CH]S(C)(=O)=O + [H]", "bond_dissociation_enthalpy_kj_per_mol": 425.9}
{"bond": "C-H", "radicals_formed": "[CH2]S(=O)(=O)CS(=O)(=O)NCN(C)C + [H]", "bond_dissociation_enthalpy_kj_per_mol": 438.6}
{"bond": "N-H", "radicals_formed": "CN(C)C[N]S(=O)(=O)CS(C)(=O)=O + [H]", "bond_dissociation_enthalpy_kj_per_mol": 455.6}

CN(C)CNS(C)(=O)=O:

{"bond": "C-S", "radicals_formed": "CN(C)CN[S](=O)=O + [CH3]", "bond_dissociation_enthalpy_kj_per_mol": 312.4}
{"bond": "N-S", "radicals_formed": "CN(C)C[NH] + C[S](=O)=O", "bond_dissociation_enthalpy_kj_per_mol": 316.7}
{"bond": "C-N", "radicals_formed": "C[N]C + [CH2]NS(C)(=O)=O", "bond_dissociation_enthalpy_kj_per_mol": 326.2}
{"bond": "C-N", "radicals_formed": "[CH3] + C[N]CNS(C)(=O)=O", "bond_dissociation_enthalpy_kj_per_mol": 329.6}
{"bond": "C-N", "radicals_formed": "[CH2]N(C)C + CS([NH])(=O)=O", "bond_dissociation_enthalpy_kj_per_mol": 347.0}
{"bond": "C-H", "radicals_formed": "CN(C)[CH]NS(C)(=O)=O + [H]", "bond_dissociation_enthalpy_kj_per_mol": 383.7}
{"bond": "C-H", "radicals_formed": "[CH2]N(C)CNS(C)(=O)=O + [H]", "bond_dissociation_enthalpy_kj_per_mol": 390.1}
{"bond": "N-H", "radicals_formed": "CN(C)C[N]S(C)(=O)=O + [H]", "bond_dissociation_enthalpy_kj_per_mol": 420.2}
{"bond": "C-H", "radicals_formed": "[CH2]S(=O)(=O)NCN(C)C + [H]", "bond_dissociation_enthalpy_kj_per_mol": 435.9}